A distorted molecule: computed positions (Å) and forces (kcal/mol/Å, ±0.2); atoms in the order of the SMILES, hydrogens last

**O=C(CF)[C@@H](O)F**

Energy above the relaxed shape: 3.5 kcal/mol

O1: at (-0.435, -0.401, -1.635); force (1.0, 2.8, 18.9)
C2: at (-0.059, -0.012, -0.542); force (19.3, 1.4, -40.2)
C3: at (1.230, 0.763, -0.432); force (0.9, 28.6, 5.0)
F4: at (1.234, 1.513, 0.757); force (0.7, -11.1, -12.9)
C5: at (-0.807, -0.363, 0.691); force (23.2, 10.7, 56.4)
O6: at (-1.946, -0.966, 0.441); force (-30.3, -23.5, -24.3)
F7: at (0.109, -1.235, 1.397); force (-11.1, 11.1, -15.4)
H8: at (2.100, 0.104, -0.424); force (-4.4, -0.5, -0.4)
H9: at (1.296, 1.490, -1.271); force (-0.8, -15.0, 11.3)
H10: at (-0.941, 0.480, 1.409); force (0.9, -13.4, -16.8)
H11: at (-1.904, -1.366, -0.461); force (0.7, 8.9, 18.4)